# Calculated conformers (gas phase, atoms numbered as in the SMILES, hydrogens last, machine-learned potential, ±0.1 kcal/mol)

## CCO[C@@]12CCN[C@@]1(OC)S[C@H](C(=O)OC)CC2

{"conformer": "1", "shape": "C1-C2-O3-C4 -170°; C2-O3-C4-C5 78°; N7-C8-O9-C10 53°; S11-C12-C13-O14 -139°; C12-C13-O15-C16 178°; O3 on C4 axial; C5 on C4 equatorial; N7 on C8 equatorial; O9 on C8 axial; C13 on C12 axial", "energy_above_the_lowest_kcal_per_mol": 0.00}
{"conformer": "2", "shape": "C1-C2-O3-C4 -167°; C2-O3-C4-C5 78°; N7-C8-O9-C10 54°; S11-C12-C13-O14 43°; C12-C13-O15-C16 -180°; O3 on C4 axial; C5 on C4 equatorial; N7 on C8 equatorial; O9 on C8 axial; C13 on C12 axial", "energy_above_the_lowest_kcal_per_mol": 1.05}

## CCO[C@@]12CCN[C@]1(OC)S[C@@H](C(=O)OC)CC2

{"conformer": "1", "shape": "C1-C2-O3-C4 -169°; C2-O3-C4-C5 65°; N7-C8-O9-C10 -179°; S11-C12-C13-O14 113°; C12-C13-O15-C16 178°; O3 on C4 axial; C5 on C4 equatorial; N7 on C8 axial; O9 on C8 equatorial; C13 on C12 equatorial", "energy_above_the_lowest_kcal_per_mol": 0.00}
{"conformer": "2", "shape": "C1-C2-O3-C4 -171°; C2-O3-C4-C5 63°; N7-C8-O9-C10 -54°; S11-C12-C13-O14 117°; C12-C13-O15-C16 179°; O3 on C4 axial; C5 on C4 equatorial; N7 on C8 axial; O9 on C8 equatorial; C13 on C12 equatorial", "energy_above_the_lowest_kcal_per_mol": 1.16}
{"conformer": "3", "shape": "C1-C2-O3-C4 176°; C2-O3-C4-C5 165°; N7-C8-O9-C10 -179°; S11-C12-C13-O14 113°; C12-C13-O15-C16 179°; O3 on C4 axial; C5 on C4 equatorial; N7 on C8 axial; O9 on C8 equatorial; C13 on C12 equatorial", "energy_above_the_lowest_kcal_per_mol": 1.38}
{"conformer": "4", "shape": "C1-C2-O3-C4 -169°; C2-O3-C4-C5 60°; N7-C8-O9-C10 -54°; S11-C12-C13-O14 -141°; C12-C13-O15-C16 178°; O3 on C4 axial; C5 on C4 equatorial; N7 on C8 axial; O9 on C8 equatorial; C13 on C12 equatorial", "energy_above_the_lowest_kcal_per_mol": 1.81}
{"conformer": "5", "shape": "C1-C2-O3-C4 108°; C2-O3-C4-C5 -63°; N7-C8-O9-C10 -52°; S11-C12-C13-O14 99°; C12-C13-O15-C16 176°", "energy_above_the_lowest_kcal_per_mol": 1.95}

## NC(=O)[C@@H]1CC[C@@H](N)C[C@@H]1O

{"conformer": "1", "shape": "H12-N1-C2-O3 -178°; N1-C2-C4-C5 -89°; C6-C7-N8-H20 -180°; C9-C10-O11-H25 -172°; C2 on C4 equatorial; N8 on C7 equatorial; O11 on C10 axial; hydrogen bond O11-H···O3 1.91 Å", "energy_above_the_lowest_kcal_per_mol": 0.00}
{"conformer": "2", "shape": "H12-N1-C2-O3 -4°; N1-C2-C4-C5 -90°; C6-C7-N8-H20 -60°; C9-C10-O11-H25 -172°; C2 on C4 equatorial; N8 on C7 equatorial; O11 on C10 axial; hydrogen bond O11-H···O3 1.92 Å", "energy_above_the_lowest_kcal_per_mol": 0.60}
{"conformer": "3", "shape": "H12-N1-C2-O3 2°; N1-C2-C4-C5 166°; C6-C7-N8-H20 -56°; C9-C10-O11-H25 61°; C2 on C4 axial; N8 on C7 axial; O11 on C10 equatorial; hydrogen bond N1-H···O11 1.95 Å", "energy_above_the_lowest_kcal_per_mol": 2.34}
{"conformer": "4", "shape": "H12-N1-C2-O3 170°; N1-C2-C4-C5 102°; C6-C7-N8-H20 -59°; C9-C10-O11-H25 53°; C2 on C4 equatorial; N8 on C7 equatorial; O11 on C10 axial; hydrogen bond N1-H···O11 1.98 Å", "energy_above_the_lowest_kcal_per_mol": 2.37}

## NC(=O)[C@@H]1CC[C@@H](N)C[C@H]1O

{"conformer": "1", "shape": "H12-N1-C2-O3 5°; N1-C2-C4-C5 -62°; C6-C7-N8-H20 178°; C9-C10-O11-H25 -173°; C2 on C4 equatorial; N8 on C7 equatorial; O11 on C10 equatorial; hydrogen bond O11-H···O3 2.09 Å", "energy_above_the_lowest_kcal_per_mol": 0.00}
{"conformer": "2", "shape": "H12-N1-C2-O3 -8°; N1-C2-C4-C5 -169°; C6-C7-N8-H20 -170°; C9-C10-O11-H25 40°; C2 on C4 axial; N8 on C7 axial; O11 on C10 axial; hydrogen bond O11-H···N8 1.93 Å", "energy_above_the_lowest_kcal_per_mol": 0.31}
{"conformer": "3", "shape": "H12-N1-C2-O3 11°; N1-C2-C4-C5 -172°; C6-C7-N8-H20 58°; C9-C10-O11-H25 -53°; C2 on C4 equatorial; N8 on C7 equatorial; O11 on C10 equatorial; hydrogen bond N1-H···O11 2.04 Å", "energy_above_the_lowest_kcal_per_mol": 1.33}
{"conformer": "4", "shape": "H12-N1-C2-O3 161°; N1-C2-C4-C5 -173°; C6-C7-N8-H20 63°; C9-C10-O11-H25 -54°; C2 on C4 equatorial; N8 on C7 equatorial; O11 on C10 equatorial; hydrogen bond N1-H···O11 2.04 Å", "energy_above_the_lowest_kcal_per_mol": 1.81}
{"conformer": "5", "shape": "H12-N1-C2-O3 -166°; N1-C2-C4-C5 -154°; C6-C7-N8-H20 -57°; C9-C10-O11-H25 -177°; C2 on C4 equatorial; N8 on C7 equatorial; O11 on C10 equatorial", "energy_above_the_lowest_kcal_per_mol": 1.96}

## NC(=O)[C@@H]1CC[C@H](N)C[C@@H]1O

{"conformer": "1", "shape": "H12-N1-C2-O3 5°; N1-C2-C4-C5 101°; C6-C7-N8-H20 53°; C9-C10-O11-H25 -41°; C2 on C4 equatorial; N8 on C7 axial; O11 on C10 axial; hydrogen bond N1-H···O11 1.95 Å; hydrogen bond O11-H···N8 1.91 Å", "energy_above_the_lowest_kcal_per_mol": 0.00}
{"conformer": "2", "shape": "H12-N1-C2-O3 -6°; N1-C2-C4-C5 -84°; C6-C7-N8-H20 161°; C9-C10-O11-H25 -174°; C2 on C4 equatorial; N8 on C7 axial; O11 on C10 axial; hydrogen bond N8-H···O11 2.13 Å; hydrogen bond O11-H···O3 1.89 Å", "energy_above_the_lowest_kcal_per_mol": 2.91}
{"conformer": "3", "shape": "H12-N1-C2-O3 174°; N1-C2-C4-C5 167°; C6-C7-N8-H20 -58°; C9-C10-O11-H25 53°; C2 on C4 axial; N8 on C7 equatorial; O11 on C10 equatorial; hydrogen bond N1-H···O11 1.96 Å", "energy_above_the_lowest_kcal_per_mol": 4.17}
{"conformer": "4", "shape": "H12-N1-C2-O3 173°; N1-C2-C4-C5 -51°; C6-C7-N8-H20 -64°; C9-C10-O11-H25 -66°; C2 on C4 axial; N8 on C7 equatorial; O11 on C10 equatorial; hydrogen bond O11-H···O3 2.00 Å", "energy_above_the_lowest_kcal_per_mol": 4.43}
{"conformer": "5", "shape": "H12-N1-C2-O3 174°; N1-C2-C4-C5 160°; C6-C7-N8-H20 -60°; C9-C10-O11-H25 165°; C2 on C4 axial; N8 on C7 equatorial; O11 on C10 equatorial; hydrogen bond N1-H···O11 1.96 Å", "energy_above_the_lowest_kcal_per_mol": 4.88}

## NC(=O)[C@@H]1CC[C@H](N)C[C@H]1O

{"conformer": "1", "shape": "H12-N1-C2-O3 4°; N1-C2-C4-C5 -57°; C6-C7-N8-H20 -176°; C9-C10-O11-H25 -175°; C2 on C4 equatorial; N8 on C7 axial; O11 on C10 equatorial; hydrogen bond O11-H···O3 2.05 Å", "energy_above_the_lowest_kcal_per_mol": 0.00}
{"conformer": "2", "shape": "H12-N1-C2-O3 176°; N1-C2-C4-C5 -61°; C6-C7-N8-H20 -68°; C9-C10-O11-H25 -173°; C2 on C4 equatorial; N8 on C7 axial; O11 on C10 equatorial; hydrogen bond O11-H···O3 2.08 Å", "energy_above_the_lowest_kcal_per_mol": 0.96}
{"conformer": "3", "shape": "H12-N1-C2-O3 -164°; N1-C2-C4-C5 137°; C6-C7-N8-H20 177°; C9-C10-O11-H25 58°; C2 on C4 equatorial; N8 on C7 axial; O11 on C10 equatorial; hydrogen bond N1-H···O11 1.98 Å", "energy_above_the_lowest_kcal_per_mol": 1.39}
{"conformer": "4", "shape": "H12-N1-C2-O3 -168°; N1-C2-C4-C5 144°; C6-C7-N8-H20 64°; C9-C10-O11-H25 50°; C2 on C4 equatorial; N8 on C7 axial; O11 on C10 equatorial; hydrogen bond N1-H···O11 1.96 Å", "energy_above_the_lowest_kcal_per_mol": 2.39}
{"conformer": "5", "shape": "H12-N1-C2-O3 12°; N1-C2-C4-C5 -167°; C6-C7-N8-H20 -60°; C9-C10-O11-H25 -53°; C2 on C4 equatorial; N8 on C7 axial; O11 on C10 equatorial; hydrogen bond N1-H···O11 2.10 Å", "energy_above_the_lowest_kcal_per_mol": 2.60}